Geometry of O=C(/C=C\Br)OCc1ccc(Cl)cc1, C10H8BrClO2, calculated (gas phase, Å, at the energy minimum):

22
O=C(/C=C\Br)OCc1ccc(Cl)cc1
C 1.4518 -0.0420 0.9993
C 1.4266 0.0617 2.3851
C 0.6975 -1.1098 -1.1513
C -1.6574 1.3832 -2.3889
C 0.6285 -0.8097 3.1130
H 1.5895 -0.6535 -1.5731
H -0.7513 -2.4481 3.0717
H 0.6207 -2.1440 -1.4748
C -0.3791 0.8612 -1.8674
C -1.9624 2.6651 -2.5953
C -0.1395 -1.7808 2.4834
Cl 0.5887 -0.6858 4.8392
H 2.0127 0.8099 2.8971
Br -0.8656 4.1433 -2.2858
O -0.4689 -0.4763 -1.7209
H -2.9324 2.9460 -2.9746
H -2.4173 0.6469 -2.6101
H 2.0529 0.6429 0.4183
O 0.6070 1.5026 -1.6081
C -0.1003 -1.8744 1.0986
C 0.6918 -1.0091 0.3452
H -0.6934 -2.6295 0.5995

Rotational constants (GHz): 0.850, 0.170, 0.152